Computed conformers (gas phase, atoms numbered as in the SMILES, hydrogens last, from a machine-learned potential, ±0.1 kcal/mol)

CC(=O)N1C[C@H](OCCNCC#N)[C@](N)(NO)S[C@@]1(F)Br

{"conformer": "1", "shape": "C1-C2-N4-C5 -166°; C5-C6-O7-C8 86°; C6-O7-C8-C9 65°; O7-C8-C9-N10 50°; C8-C9-N10-C11 -153°; hydrogen bond N10-H···O7 2.25 Å; hydrogen bond N10-H···O17 2.18 Å", "delta_e_kcal_per_mol": 0.00}
{"conformer": "2", "shape": "C1-C2-N4-C5 -173°; C5-C6-O7-C8 79°; C6-O7-C8-C9 -175°; O7-C8-C9-N10 68°; C8-C9-N10-C11 -80°; hydrogen bond O17-H···O7 1.96 Å", "delta_e_kcal_per_mol": 0.49}
{"conformer": "3", "shape": "C1-C2-N4-C5 -162°; C5-C6-O7-C8 54°; C6-O7-C8-C9 65°; O7-C8-C9-N10 -82°; C8-C9-N10-C11 -78°", "delta_e_kcal_per_mol": 1.43}
{"conformer": "4", "shape": "C1-C2-N4-C5 -177°; C5-C6-O7-C8 126°; C6-O7-C8-C9 -45°; O7-C8-C9-N10 -41°; C8-C9-N10-C11 -159°; hydrogen bond N10-H···O3 2.23 Å", "delta_e_kcal_per_mol": 2.86}
{"conformer": "5", "shape": "C1-C2-N4-C5 41°; C5-C6-O7-C8 137°; C6-O7-C8-C9 176°; O7-C8-C9-N10 -57°; C8-C9-N10-C11 -57°", "delta_e_kcal_per_mol": 5.08}

CC(=O)N1C[C@H](OCCNCC#N)[C@@](N)(NO)S[C@]1(F)Br

{"conformer": "1", "shape": "C1-C2-N4-C5 -179°; C5-C6-O7-C8 125°; C6-O7-C8-C9 143°; O7-C8-C9-N10 -71°; C8-C9-N10-C11 -83°; hydrogen bond N16-H···N10 2.21 Å", "delta_e_kcal_per_mol": 0.00}
{"conformer": "2", "shape": "C1-C2-N4-C5 -170°; C5-C6-O7-C8 77°; C6-O7-C8-C9 -179°; O7-C8-C9-N10 -62°; C8-C9-N10-C11 179°", "delta_e_kcal_per_mol": 1.44}
{"conformer": "3", "shape": "C1-C2-N4-C5 171°; C5-C6-O7-C8 92°; C6-O7-C8-C9 -173°; O7-C8-C9-N10 64°; C8-C9-N10-C11 -176°; hydrogen bond N15-H···O7 2.05 Å", "delta_e_kcal_per_mol": 3.62}
{"conformer": "4", "shape": "C1-C2-N4-C5 162°; C5-C6-O7-C8 155°; C6-O7-C8-C9 149°; O7-C8-C9-N10 -65°; C8-C9-N10-C11 -76°", "delta_e_kcal_per_mol": 3.72}
{"conformer": "5", "shape": "C1-C2-N4-C5 -175°; C5-C6-O7-C8 136°; C6-O7-C8-C9 180°; O7-C8-C9-N10 -178°; C8-C9-N10-C11 -176°", "delta_e_kcal_per_mol": 4.56}

CC(=O)N1C[C@H](OCCNCC#N)[C@@](N)(NO)S[C@@]1(F)Br

{"conformer": "1", "shape": "C1-C2-N4-C5 20°; C5-C6-O7-C8 156°; C6-O7-C8-C9 -95°; O7-C8-C9-N10 177°; C8-C9-N10-C11 -103°; hydrogen bond N15-H···O7 2.14 Å; hydrogen bond O17-H···N13 1.97 Å", "delta_e_kcal_per_mol": 0.00}
{"conformer": "2", "shape": "C1-C2-N4-C5 -163°; C5-C6-O7-C8 103°; C6-O7-C8-C9 73°; O7-C8-C9-N10 53°; C8-C9-N10-C11 180°; hydrogen bond N16-H···N10 2.28 Å", "delta_e_kcal_per_mol": 2.43}
{"conformer": "3", "shape": "C1-C2-N4-C5 -163°; C5-C6-O7-C8 83°; C6-O7-C8-C9 62°; O7-C8-C9-N10 47°; C8-C9-N10-C11 158°; hydrogen bond O17-H···N10 1.91 Å", "delta_e_kcal_per_mol": 2.56}
{"conformer": "4", "shape": "C1-C2-N4-C5 -174°; C5-C6-O7-C8 68°; C6-O7-C8-C9 173°; O7-C8-C9-N10 70°; C8-C9-N10-C11 -64°", "delta_e_kcal_per_mol": 3.30}
{"conformer": "5", "shape": "C1-C2-N4-C5 -163°; C5-C6-O7-C8 89°; C6-O7-C8-C9 117°; O7-C8-C9-N10 -64°; C8-C9-N10-C11 180°", "delta_e_kcal_per_mol": 3.73}

NC[C@H]1CCC[C@H](C(F)F)CC1

{"conformer": "1", "shape": "H13-N1-C2-C3 -69°; N1-C2-C3-C4 168°; C6-C7-C8-F9 -57°", "delta_e_kcal_per_mol": 0.00}
{"conformer": "2", "shape": "H13-N1-C2-C3 69°; N1-C2-C3-C4 64°; C6-C7-C8-F9 -57°", "delta_e_kcal_per_mol": 0.30}
{"conformer": "3", "shape": "H13-N1-C2-C3 69°; N1-C2-C3-C4 65°; C6-C7-C8-F9 56°", "delta_e_kcal_per_mol": 0.34}
{"conformer": "4", "shape": "H13-N1-C2-C3 62°; N1-C2-C3-C4 167°; C6-C7-C8-F9 60°", "delta_e_kcal_per_mol": 0.70}
{"conformer": "5", "shape": "H13-N1-C2-C3 -63°; N1-C2-C3-C4 66°; C6-C7-C8-F9 -57°", "delta_e_kcal_per_mol": 0.71}